Heart of single atoms of N, N20, computed:

Start (Å):
N (-0.00, 1.57, 0.02); N (0.73, 3.00, 0.07); N (1.97, 3.71, -0.08); N (3.41, 3.64, -0.01); N (4.62, 2.77, -0.04); N (5.00, 1.16, -0.04); N (4.49, -0.15, -0.02); N (3.67, -1.42, 0.00); N (2.38, -2.44, -0.03); N (1.40, -3.54, 0.01); N (0.41, -4.64, 0.02); N (-1.35, -3.46, -0.10); N (-2.49, -2.47, 0.09); N (-3.49, -1.45, -0.03); N (-4.68, -0.22, -0.08); N (-5.07, 1.06, 0.06); N (-4.59, 2.72, -0.05); N (-3.38, 3.56, 0.03); N (-2.05, 3.74, 0.13); N (-0.68, 3.00, 0.02)

Relaxed: N9, 3 N3 and N2
Energy released: 31.1 eV, ±2%

Heated to 2200 K, 1.5 ps at each temperature: 2 N3 and 7 N2

House of single atoms of C and H, C8H8:

Start (Å):
C (-2.47, 0.00, 0.01); C (-1.34, -0.07, -0.03); C (-0.22, -0.10, 0.01); H (1.00, 0.01, -0.04); C (2.12, 0.09, -0.03); H (2.47, 0.76, -0.01); H (2.37, 2.02, 0.07); C (2.48, 3.13, -0.03); H (1.67, 4.04, 0.04); H (0.90, 4.78, 0.03); H (0.07, 5.61, 0.12); C (-0.78, 4.96, 0.05); H (-1.56, 4.14, 0.04); C (-2.32, 3.35, 0.03); H (-2.53, 2.27, -0.04); C (-2.41, 1.10, 0.02)

Relaxed: C4H2 and 2 C2H3
Energy released: 821 kcal/mol, ±2%

Relaxed positions (Å):
C (-1.77, 1.24, 0.08); C (-0.63, 0.47, 0.04); C (0.37, -0.21, -0.00); H (1.26, -0.79, -0.04); C (3.87, -0.02, 0.21); H (4.75, -0.56, -0.06); H (2.54, 1.45, 0.91); C (3.56, 1.14, 0.75); H (4.34, 1.84, 1.06); H (-1.61, 4.24, -0.80); H (-1.59, 6.03, -1.27); C (-2.10, 5.21, -0.77); H (-3.92, 6.21, 0.00); C (-3.25, 5.39, -0.17); H (-3.61, 2.56, 0.16); C (-2.76, 1.93, 0.12)

Stick-man of single atoms of Cl, Na and O, Na4Cl12O3:

Start (Å):
Cl (2.46, -0.13, -0.09); Cl (1.18, 2.21, -0.04); Cl (-1.28, 2.07, -0.08); Cl (-2.37, -0.00, -0.02); Cl (-1.24, -2.05, 0.00); Cl (1.25, -2.03, -0.03); O (-0.03, -4.97, -0.03); O (0.08, -7.23, 0.03); O (-0.03, -9.64, 0.09); Na (-5.69, -3.03, 0.03); Na (-3.72, -3.73, -0.02); Na (4.00, -1.90, 0.04); Na (5.68, -0.72, 0.11); Cl (-4.01, -16.15, 0.05); Cl (-2.87, -14.25, -0.05); Cl (-1.77, -12.47, 0.11); Cl (1.65, -12.53, -0.04); Cl (2.95, -14.28, -0.05); Cl (4.08, -16.25, -0.04)

Relaxed: Na4Cl8O3 and 2 Cl2 (chlorine)
Energy released: 26.5 eV, ±2%

Heated to 2200 K, 1.5 ps at each temperature: Na4Cl4, O3 and 4 Cl2